## Bonds broken and formed, computed (gas phase, 298.15 K, bond dissociation enthalpies in kJ/mol, ±2 kJ/mol)

CCc1csc(CC)n1 + chlorine (ClCl) → hydrogen chloride (Cl) + CCc1nc(CCCl)cs1; broken H-C in CCc1csc(CC)n1 428.6, Cl-Cl in chlorine (ClCl) 242.0; formed H-Cl in hydrogen chloride (Cl) 431.1, C-Cl in CCc1nc(CCCl)cs1 360.1; ΔH 670.6 - 791.2 = -120.6 kJ/mol

CCc1csc(F)n1 + chlorine (ClCl) → CCc1nc(F)sc1Cl + hydrogen chloride (Cl); broken C-H in CCc1csc(F)n1 496.3, Cl-Cl in chlorine (ClCl) 242.0; formed C-Cl in CCc1nc(F)sc1Cl 410.4, H-Cl in hydrogen chloride (Cl) 431.1; ΔH 738.3 - 841.5 = -103.2 kJ/mol